Calculated reaction enthalpies from bond strengths (isolated molecules, 298.15 K, bond dissociation enthalpies in kcal/mol, ±0.5 kcal/mol):

CC(=O)C1CC(F)CO1 + O → O=C(O)C1CC(F)CO1 + C; broken C-C in CC(=O)C1CC(F)CO1 86.4, O-H in O 118.6; formed C-O in O=C(O)C1CC(F)CO1 109.6, C-H in C 104.7; ΔH 205.0 - 214.3 = -9.3 kcal/mol

CC(=O)C[SiH3] + OO → CC(=O)C(O)[SiH3] + O; broken C-H in CC(=O)C[SiH3] 94.4, O-O in OO 50.1; formed C-O in CC(=O)C(O)[SiH3] 86.4, H-O in O 118.6; ΔH 144.5 - 205.0 = -60.5 kcal/mol

O=C(O)C(=O)CS + O → O=C(O)CS + O=CO; broken C-C in O=C(O)C(=O)CS 80.9, O-H in O 118.6; formed C-O in O=C(O)CS 108.1, C-H in O=CO 98.4; ΔH 199.5 - 206.5 = -7.0 kcal/mol